Conformers of c1cc2c(cn1)NC[C@@H]1CCCCC[C@H]1C2 (computed, isolated molecules, atoms numbered as in the SMILES, hydrogens last, ±0.1 kcal/mol)

| conformer | shape | energy above the lowest (kcal/mol) |
| --- | --- | --- |
| 1 | differs in other angles | 0.00 |
| 2 | differs in other angles | 0.01 |
| 3 | differs in other angles | 0.49 |
| 4 | differs in other angles | 1.30 |
| 5 | differs in other angles | 2.31 |